Calculated positions (Å), displacements from the relaxed shape (Å), forces (eV/Å, ±0.009) and work on the way back, half of force times distance (eV), a distorted molecule. Atoms in the order of the SMILES, hydrogens last

CC(=O)OC[C@@](N)(O)Cl

atom  x (Å)   y (Å)   z (Å)   dx (Å)  dy (Å)  dz (Å)  Fx (eV/Å)  Fy (eV/Å)  Fz (eV/Å)  work (eV)
C1    2.179   0.730   -1.868  0.110   0.181   -0.003  -14.782    -11.406    -5.603     1.837
C2    0.942   0.969   -0.966  -0.004  0.145   -0.048  -3.270     1.111      2.955      -0.016
O3    0.676   1.910   -0.156  -0.193  0.124   0.032   1.680      -3.879     -3.754     0.463
O4    -0.165  -0.220  -1.054  -0.173  -0.086  -0.070  3.734      2.538      -0.072     0.430
C5    -1.251  -0.040  -0.182  -0.083  -0.122  0.017   4.572      5.866      2.067      0.530
C6    -1.067  -0.339  1.270   -0.086  0.066   0.037   1.155      -4.116     -1.935     0.221
N7    -0.731  -1.782  1.260   0.089   0.018   -0.059  -0.273     0.369      3.710      0.118
O8    -0.078  0.257   1.887   -0.126  0.076   -0.014  -3.523     -14.460    9.273      0.392
Cl9   -2.591  0.055   1.988   0.026   -0.081  -0.037  -1.781     0.218      1.046      0.051
H10   2.258   -0.446  -1.852  -0.141  0.034   -0.098  0.672      2.329      0.580      0.036
H11   2.847   1.247   -1.639  -0.036  0.009   0.033   10.496     7.874      2.899      0.106
H12   1.672   0.676   -3.048  -0.040  0.001   -0.162  1.767      1.123      3.206      0.294
H13   -1.972  -0.523  -0.578  -0.018  -0.028  0.097   -5.097     -3.342     -2.396     0.024
H14   -1.499  1.020   -0.046  -0.072  -0.117  0.152   -0.236     0.241      -1.250     0.101
H15   -1.628  -2.195  1.116   0.049   0.094   0.009   -0.641     -0.905     -0.488     0.060
H16   -0.584  -2.015  2.312   -0.075  0.039   0.065   0.059      0.319      -2.164     0.066
H17   0.155   0.919   1.554   -0.069  -0.129  0.043   5.465      16.120     -8.076     1.402

Sum of the work: 6.115 eV. Energy above the relaxed shape: 5.729 eV